Tautomers (computed, isolated molecules, 298.15 K, ±1.7 kJ/mol):

tautomer A      tautomer B      ΔH (A to B) (kJ/mol)  ΔG (A to B) (kJ/mol)
C=CCN=C(O)CBr   C=CCNC(=O)CBr   -62                   -64
C=CCNC(O)=CBr   C=CCNC(=O)CBr   -96                   -96
C=CCNC(O)=CC#N  C=CCNC(=O)CC#N  -62                   -63
C=CCN=C(O)CC#N  C=CCNC(=O)CC#N  -66                   -69
C=CC=C(O)NCC=C  C=CCNC(=O)CC=C  -85                   -89
C=CCN=C(O)CC=C  C=CCNC(=O)CC=C  -61                   -63
C=CCNC(O)=CC=O  C=CCNC(=O)CC=O  -13                   -18
C=CCN=C(O)C=CO  C=CCNC(=O)CC=O  -50                   -56
C=CCNC(=O)C=CO  C=CCNC(=O)CC=O  10                    6
C=CCN=C(O)CC=O  C=CCNC(=O)CC=O  -60                   -62
C=CCN=C(O)CCC   C=CCNC(=O)CCC   -56                   -58
C=CCNC(O)=CCC   C=CCNC(=O)CCC   -106                  -105
C=CCNC(O)=CCl   C=CCNC(=O)CCl   -96                   -98
C=CCN=C(O)CCl   C=CCNC(=O)CCl   -66                   -69